Tautomers (computed, gas phase, 298.15 K, ±0.016 eV):

| tautomer A | tautomer B | ΔH (A to B) (eV) | ΔG (A to B) (eV) | B at equilibrium (%) |
| --- | --- | --- | --- | --- |
| OCNNc1cn[nH]c1C(F)(F)F | OCNNc1c[nH]nc1C(F)(F)F | -0.074 | -0.063 | 92 |
| O=c1nc(SCO)o[nH]1 | OCSc1nc(O)no1 | -0.119 | -0.119 | >99 |
| OCC1=NC=C(O)C1 | OCc1cc(O)c[nH]1 | -0.404 | -0.438 | >99 |
| OCC1=NCC(O)=C1 | OCc1cc(O)c[nH]1 | -0.192 | -0.236 | >99 |
| O=C1C=C(CO)NC1 | OCc1cc(O)c[nH]1 | 0.062 | 0.036 | 20 |
| O=C1CN=C(CO)C1 | OCc1cc(O)c[nH]1 | 0.060 | 0.035 | 20 |